Computed deprotonation enthalpies of COCOC(=O)c1cccc(C(C)=O)c1 (gas phase, 298.15 K, machine-learned potential, ±0.03 eV)

ion formed: atom, deprotonation enthalpy (eV)
[CH2-]C(=O)c1cccc(C(=O)OCOC)c1: C, 15.511